## Calculated reaction enthalpies from bond strengths (isolated molecules, 298.15 K, bond dissociation enthalpies in kcal/mol, machine-learned potential, ±0.6 kcal/mol)

NC(NC(=O)c1ccccc1)C(=O)O + N (ammonia) -> NNC(N)C(=O)O + O=Cc1ccccc1 (benzaldehyde): ΔH 46.8 kcal/mol
  broken: N-C in NC(NC(=O)c1ccccc1)C(=O)O 98.2, N-H in N (ammonia) 107.2
  formed: N-N in NNC(N)C(=O)O 67.7, C-H in O=Cc1ccccc1 (benzaldehyde) 90.9

NCC(Cl)NC(=O)c1ccccc1 + [H][H] (hydrogen) -> NCCCl + NC(=O)c1ccccc1 (carbamoylbenzene): ΔH -7.7 kcal/mol
  broken: C-N in NCC(Cl)NC(=O)c1ccccc1 96.7, H-H in [H][H] (hydrogen) 104.1
  formed: C-H in NCCCl 98.1, N-H in NC(=O)c1ccccc1 (carbamoylbenzene) 110.4

NCC(NC(=O)c1ccccc1)C1CC1 + ClCl (chlorine) -> Cl (hydrogen chloride) + NCC(NC(=O)c1ccccc1)C1CC1Cl: ΔH -27.0 kcal/mol
  broken: H-C in NCC(NC(=O)c1ccccc1)C1CC1 108.8, Cl-Cl in ClCl (chlorine) 57.8
  formed: H-Cl in Cl (hydrogen chloride) 103.0, C-Cl in NCC(NC(=O)c1ccccc1)C1CC1Cl 90.6

NCC(NC(=O)c1ccccc1)c1ccccc1 + CCl (chloromethane) -> Cc1ccccc1 (toluene) + NCC(Cl)NC(=O)c1ccccc1: ΔH -4.5 kcal/mol
  broken: C-C in NCC(NC(=O)c1ccccc1)c1ccccc1 94.5, C-Cl in CCl (chloromethane) 83.6
  formed: C-C in Cc1ccccc1 (toluene) 103.0, C-Cl in NCC(Cl)NC(=O)c1ccccc1 79.6

NCC(O)NC(=O)c1ccccc1 + ClCl (chlorine) -> NCC(O)NC(=O)c1ccccc1Cl + Cl (hydrogen chloride): ΔH -25.1 kcal/mol
  broken: C-H in NCC(O)NC(=O)c1ccccc1 111.6, Cl-Cl in ClCl (chlorine) 57.8
  formed: C-Cl in NCC(O)NC(=O)c1ccccc1Cl 91.5, H-Cl in Cl (hydrogen chloride) 103.0